# Reaction enthalpies from bond strengths (calculated, isolated molecules, 298.15 K, bond dissociation enthalpies in kcal/mol, ±0.5 kcal/mol)

C=CCOCC=CC(N)=O + [H][H] -> COCC=CC(N)=O + C=C; broken C-C in C=CCOCC=CC(N)=O 97.1, H-H in [H][H] 104.1; formed C-H in COCC=CC(N)=O 96.7, C-H in C=C 110.5; ΔH 201.2 - 207.2 = -6.0 kcal/mol

C=CCOCC=CC1CC1 + ClCl -> Cl + C=CCOCC=CC1CC1Cl; broken H-C in C=CCOCC=CC1CC1 108.8, Cl-Cl in ClCl 57.8; formed H-Cl in Cl 103.0, C-Cl in C=CCOCC=CC1CC1Cl 92.6; ΔH 166.6 - 195.6 = -29.0 kcal/mol

C=CCOCC=CC=O + ClCl -> C=CCOCC=CCl + O=CCl; broken C-C in C=CCOCC=CC=O 98.2, Cl-Cl in ClCl 57.8; formed C-Cl in C=CCOCC=CCl 95.5, C-Cl in O=CCl 82.9; ΔH 156.0 - 178.4 = -22.4 kcal/mol

C=CCOCC=CF + F -> C=CCF + OCC=CF; broken C-O in C=CCOCC=CF 71.2, F-H in F 136.3; formed C-F in C=CCF 97.3, O-H in OCC=CF 105.9; ΔH 207.5 - 203.2 = 4.3 kcal/mol